Computed vibrations (isolated molecules, harmonic)

O=C(CCO)CC(=O)B(O)O, C5H9BO5

Frequencies (harmonic, cm-1): 29, 50, 74, 89, 150, 177, 190, 258, 296, 347, 364, 440, 469, 476, 488, 561, 644, 653, 675, 739, 776, 796, 891, 942, 972, 1036, 1055, 1074, 1101, 1116, 1149, 1188, 1220, 1266, 1293, 1377, 1399, 1410, 1425, 1439, 1469, 1511, 1515, 1707, 1744, 3029, 3037, 3054, 3072, 3116, 3137, 3690, 3814, 3826
Zero-point energy: 406 kJ/mol
Entropy at 298.15 K (vibrations below 60 cm^-1 counted as 60): 449.5 J/(mol K)
Rotational constants (GHz): 1.860, 0.602, 0.540

C=C(C)COCCC(=O)O, C7H12O3

Frequencies (harmonic, cm-1): 26, 37, 56, 73, 106, 173, 243, 260, 308, 377, 400, 421, 500, 544, 599, 640, 688, 727, 829, 838, 867, 927, 979, 988, 1024, 1040, 1060, 1085, 1103, 1157, 1182, 1239, 1283, 1299, 1326, 1327, 1389, 1414, 1419, 1437, 1456, 1466, 1482, 1494, 1503, 1520, 1708, 1822, 3010, 3016, 3034, 3053, 3066, 3086, 3096, 3131, 3132, 3141, 3229, 3765
Zero-point energy: 488 kJ/mol
Entropy at 298.15 K (vibrations below 60 cm^-1 counted as 60): 444.1 J/(mol K)
Rotational constants (GHz): 3.284, 0.563, 0.536

Clc1ccc([C@@H]2CCN=N2)cc1, C9H9ClN2

Frequencies (harmonic, cm-1): 27, 63, 78, 167, 198, 259, 324, 374, 400, 414, 501, 536, 611, 643, 720, 731, 802, 833, 841, 844, 870, 912, 935, 962, 979, 982, 1013, 1036, 1088, 1120, 1122, 1175, 1198, 1218, 1228, 1274, 1291, 1313, 1318, 1332, 1370, 1440, 1484, 1505, 1534, 1597, 1624, 1650, 3044, 3062, 3074, 3129, 3142, 3178, 3183, 3212, 3213
Zero-point energy: 432 kJ/mol
Entropy at 298.15 K (vibrations below 60 cm^-1 counted as 60): 421.4 J/(mol K)
Rotational constants (GHz): 2.958, 0.357, 0.341

CSc1ccc(-c2ccc(Cl)cc2)s1, C11H9ClS2

Frequencies (harmonic, cm-1): 31, 38, 56, 76, 99, 154, 173, 212, 240, 278, 297, 372, 404, 413, 435, 499, 534, 551, 592, 639, 672, 721, 723, 749, 752, 817, 838, 846, 903, 962, 970, 976, 981, 993, 1017, 1034, 1092, 1122, 1125, 1201, 1228, 1267, 1297, 1327, 1352, 1354, 1433, 1472, 1476, 1489, 1527, 1572, 1612, 1645, 3051, 3149, 3152, 3184, 3194, 3212, 3214, 3215, 3228
Zero-point energy: 438 kJ/mol
Entropy at 298.15 K (vibrations below 60 cm^-1 counted as 60): 492.3 J/(mol K)
Rotational constants (GHz): 2.021, 0.173, 0.166

CP(C)CC(=O)OC(=O)CN, C6H12NO3P

Frequencies (harmonic, cm-1): 24, 37, 62, 88, 115, 152, 162, 195, 215, 218, 244, 264, 280, 315, 357, 438, 538, 547, 636, 691, 726, 729, 776, 783, 840, 861, 884, 924, 929, 942, 954, 977, 1089, 1139, 1168, 1192, 1211, 1254, 1326, 1341, 1390, 1395, 1455, 1464, 1465, 1472, 1479, 1489, 1681, 1796, 1865, 3032, 3035, 3058, 3081, 3102, 3123, 3124, 3128, 3130, 3146, 3516, 3594
Zero-point energy: 482 kJ/mol
Entropy at 298.15 K (vibrations below 60 cm^-1 counted as 60): 487.6 J/(mol K)
Rotational constants (GHz): 1.879, 0.506, 0.481